Vibrations, calculated (isolated molecules, harmonic):

CCc1cc(N(C)C)cc(S(C)(=O)=O)c1, C11H17NO2S:

Harmonic vibrations (cm^-1): 24, 30, 56, 78, 120, 131, 148, 170, 175, 210, 217, 251, 262, 284, 291, 301, 322, 352, 412, 425, 474, 527, 533, 550, 565, 606, 639, 706, 769, 794, 848, 871, 880, 885, 891, 974, 975, 987, 1006, 1036, 1086, 1088, 1095, 1134, 1137, 1155, 1183, 1194, 1248, 1263, 1284, 1326, 1349, 1354, 1356, 1374, 1391, 1412, 1450, 1458, 1463, 1478, 1483, 1496, 1498, 1498, 1504, 1515, 1518, 1520, 1539, 1624, 1650, 2989, 2998, 3038, 3046, 3060, 3087, 3087, 3093, 3118, 3120, 3138, 3147, 3166, 3176, 3195, 3203, 3234
Zero-point energy: 705 kJ/mol
Entropy at 298.15 K (vibrations below 60 cm^-1 counted as 60): 537.8 J/(mol K)
Rotational constants (GHz): 0.620, 0.412, 0.269

C[C@@](OC(F)(F)F)(c1cnc(C=O)o1)[N+](=O)[O-], C7H5F3N2O5:

Harmonic vibrations (cm^-1): 32, 38, 63, 77, 112, 116, 132, 177, 184, 237, 256, 266, 283, 303, 357, 371, 406, 468, 478, 526, 539, 630, 655, 684, 694, 733, 748, 766, 799, 875, 884, 892, 990, 994, 1004, 1033, 1137, 1149, 1156, 1192, 1225, 1249, 1288, 1303, 1323, 1376, 1382, 1399, 1422, 1496, 1498, 1561, 1620, 1639, 1764, 3014, 3070, 3165, 3172, 3292
Zero-point energy: 357 kJ/mol
Entropy at 298.15 K (vibrations below 60 cm^-1 counted as 60): 517.8 J/(mol K)
Rotational constants (GHz): 0.738, 0.380, 0.318

O=C(Nc1ccccn1)c1ccc2ncncc2n1, C13H9N5O:

Harmonic vibrations (cm^-1): 35, 38, 66, 79, 100, 174, 191, 224, 252, 273, 357, 381, 404, 417, 469, 490, 500, 532, 534, 611, 624, 640, 661, 662, 732, 757, 768, 795, 799, 832, 845, 873, 886, 910, 931, 950, 977, 985, 1008, 1012, 1016, 1020, 1068, 1088, 1118, 1148, 1149, 1167, 1202, 1248, 1268, 1299, 1311, 1334, 1349, 1363, 1408, 1432, 1466, 1475, 1496, 1518, 1575, 1604, 1624, 1629, 1644, 1650, 1747, 3174, 3180, 3196, 3198, 3209, 3217, 3228, 3255, 3563
Zero-point energy: 547 kJ/mol
Entropy at 298.15 K (vibrations below 60 cm^-1 counted as 60): 498.8 J/(mol K)
Rotational constants (GHz): 1.137, 0.171, 0.148

CN[C@@H]1NC[C@@H](N(C)C)C[C@]1(C)C#N, C10H20N4:

Harmonic vibrations (cm^-1): 41, 64, 90, 104, 124, 162, 187, 198, 201, 220, 240, 260, 262, 299, 333, 336, 357, 404, 427, 449, 481, 495, 522, 582, 617, 668, 699, 776, 811, 894, 901, 910, 938, 975, 1019, 1045, 1064, 1067, 1092, 1107, 1130, 1140, 1147, 1153, 1162, 1181, 1200, 1212, 1242, 1254, 1277, 1296, 1308, 1335, 1346, 1360, 1372, 1392, 1408, 1418, 1443, 1457, 1475, 1484, 1489, 1495, 1498, 1501, 1502, 1506, 1509, 1515, 1516, 1527, 1536, 2275, 2897, 2941, 2947, 3015, 3024, 3031, 3035, 3045, 3090, 3092, 3095, 3104, 3116, 3120, 3127, 3141, 3145, 3156, 3482, 3507
Zero-point energy: 799 kJ/mol
Entropy at 298.15 K (vibrations below 60 cm^-1 counted as 60): 510.6 J/(mol K)
Rotational constants (GHz): 1.109, 0.457, 0.393

CN[C@@H]1NC[C@H](N(C)C)C[C@@]1(C)C#N, C10H20N4:

Harmonic vibrations (cm^-1): 44, 72, 88, 119, 152, 184, 188, 204, 218, 245, 252, 263, 301, 308, 326, 338, 357, 395, 449, 470, 487, 503, 533, 567, 599, 642, 720, 818, 833, 848, 893, 914, 949, 982, 1017, 1030, 1060, 1065, 1080, 1111, 1127, 1140, 1149, 1172, 1176, 1182, 1200, 1220, 1224, 1257, 1263, 1299, 1319, 1330, 1359, 1374, 1383, 1391, 1418, 1422, 1444, 1465, 1474, 1475, 1484, 1492, 1496, 1499, 1502, 1503, 1507, 1510, 1516, 1522, 1526, 2276, 2895, 2941, 2943, 2952, 2987, 3044, 3046, 3050, 3090, 3094, 3096, 3101, 3122, 3125, 3134, 3142, 3147, 3156, 3520, 3535
Zero-point energy: 801 kJ/mol
Entropy at 298.15 K (vibrations below 60 cm^-1 counted as 60): 502.1 J/(mol K)
Rotational constants (GHz): 1.142, 0.466, 0.396

O=S(=O)(Nc1cnsn1)[C@@H]1CC[C@@H]2CCCC[C@@H]21, C11H17N3O2S2:

Harmonic vibrations (cm^-1): 23, 31, 37, 75, 112, 127, 144, 184, 200, 226, 268, 290, 305, 319, 352, 354, 397, 448, 466, 520, 528, 546, 583, 603, 633, 643, 685, 711, 754, 782, 805, 814, 815, 837, 843, 871, 899, 902, 913, 918, 941, 966, 988, 1025, 1027, 1044, 1059, 1066, 1097, 1114, 1132, 1166, 1192, 1206, 1212, 1231, 1242, 1278, 1282, 1288, 1301, 1307, 1310, 1317, 1346, 1357, 1360, 1376, 1379, 1387, 1391, 1404, 1414, 1424, 1450, 1488, 1490, 1494, 1500, 1508, 1522, 1554, 3012, 3018, 3027, 3029, 3037, 3042, 3062, 3065, 3067, 3071, 3081, 3084, 3095, 3104, 3124, 3250, 3577
Zero-point energy: 756 kJ/mol
Entropy at 298.15 K (vibrations below 60 cm^-1 counted as 60): 534.5 J/(mol K)
Rotational constants (GHz): 0.745, 0.200, 0.182